## Calculated isomers of C15H12OS (gas phase, 298.15 K, ±3 kJ/mol)

isomer: ΔH relative to the lowest isomer listed (kJ/mol)
CSc1ccc2cc(-c3ccccc3)oc2c1: 0
Sc1ccc2cc(Cc3ccccc3)oc2c1: 4
CSc1cc2ccc(-c3ccccc3)cc2o1: 10
Sc1cc2ccc(Cc3ccccc3)cc2o1: 16
Cc1ccc(-c2ccc(-c3cccs3)o2)cc1: 28
Cc1ccc(-c2ccc(-c3ccco3)s2)cc1: 38